Calculated electron affinities of radicals (gas phase, 298.15 K, ±0.019 eV)

radical: anion, electron affinity (eV)
- CC(CCl)CC[O]: CC(CCl)CC[O-], 2.241